Computed electron affinities of radicals (gas phase, 298.15 K, ±1.9 kJ/mol)

radical: anion; electron affinity (kJ/mol)
[NH]c1ccc(C(=O)C2CC2)cc1: [NH-]c1ccc(C(=O)C2CC2)cc1; 229.3
Nc1ccc(C(=O)[C]2CC2)cc1: Nc1ccc(C(=O)[C-]2CC2)cc1; 175.2
O=C([C](F)F)C1CC1: O=C([C-](F)F)C1CC1; 169.1
O=C([C]1CC1)C(F)F: O=C([C-]1CC1)C(F)F; 208.4
O=C([C]1CC1)C1CO1: O=C([C-]1CC1)C1CO1; 180.7
O=C([C]1CO1)C1CC1: O=C([C-]1CO1)C1CC1; 144.1
O=C([CH]CO)C1CC1: O=C([CH-]CO)C1CC1; 207.2
[O]CCC(=O)C1CC1: O=C(CC[O-])C1CC1; 220.1
O=C(CCO)[C]1CC1: O=C(CCO)[C-]1CC1; 206.8
O=C([CH]Cl)C1CC1: O=C([CH-]Cl)C1CC1; 192.1
O=C(CCl)[C]1CC1: O=C(CCl)[C-]1CC1; 198.8